Calculated imine formation with methylamine with CN by substituent (isolated molecules, 298.15 K, machine-learned potential, ±0.4 kcal/mol)

| substituent | molecule | product | reaction enthalpy (kcal/mol) |
| --- | --- | --- | --- |
| methylsulfonyl | CCC(=O)CS(C)(=O)=O | CCC(CS(C)(=O)=O)=NC + O | -0.8 |
| cyano | CCC(=O)CC#N | CCC(CC#N)=NC + O | -0.7 |
| trifluoromethyl | CCC(=O)CC(F)(F)F | CCC(CC(F)(F)F)=NC + O | -0.5 |
| 4-nitrophenyl | CCC(=O)Cc1ccc([N+](=O)[O-])cc1 | CCC(Cc1ccc([N+](=O)[O-])cc1)=NC + O | -0.2 |
| methoxycarbonyl | CCC(=O)CC(=O)OC | CCC(CC(=O)OC)=NC + O | 0.0 |
| vinyl | C=CCC(=O)CC | C=CCC(CC)=NC + O | 0.0 |
| cyanomethyl | CCC(=O)CCC#N | CCC(CCC#N)=NC + O | 0.0 |
| 2-furyl | CCC(=O)Cc1ccco1 | CCC(Cc1ccco1)=NC + O | 0.3 |
| methylthio | CCC(=O)CSC | CCC(CSC)=NC + O | 0.3 |
| carbamoyl | CCC(=O)CC(N)=O | CCC(CC(N)=O)=NC + O | 0.5 |
| amino | CCC(=O)CN | CCC(CN)=NC + O | 0.8 |
| methyl | CCC(=O)CC | CCC(CC)=NC + O | 1.7 |